**Electron affinities of radicals, calculated (gas phase, 298.15 K, from a machine-learned potential, ±0.5 kcal/mol)**

radical,anion,electron affinity (kcal/mol)
[S]c1ncccc1-c1ccccc1,[S-]c1ncccc1-c1ccccc1,62.1
[S]c1ncccc1Cc1ccccc1,[S-]c1ncccc1Cc1ccccc1,63.8
[S]c1cccnc1S,[S-]c1cccnc1S,66.8
[S]c1ncccc1S,[S-]c1ncccc1S,68.0
[O]c1ncccc1Br,[O-]c1ncccc1Br,70.0
[O]c1ncccc1C(F)(F)F,[O-]c1ncccc1C(F)(F)F,76.5